Torsional energies of O=C1C[C@@H](c2ccc(F)cc2)CO1 (computed, gas phase, the rest relaxed at each angle, atoms numbered as in the SMILES, hydrogens last, machine-learned potential, ±0.4 kJ/mol)

C3-C4-C5-C6 angle (degrees): energy (kJ/mol)
0: 3
15: 3
30: 2
45: 0
60: 0
75: 2
90: 5
105: 6
120: 5
135: 4
150: 4
165: 3
180: 3
195: 3
210: 2
225: 0
240: 0
255: 2
270: 4
285: 6
300: 5
315: 4
330: 4
345: 3